**Electron affinities of radicals, calculated (gas phase, 298.15 K, ±2 kJ/mol)**

radical: anion | electron affinity (kJ/mol)
C=CC1=CC(Cc2ccccc2)=N[N]1: C=Cc1cc(Cc2ccccc2)n[n-]1 | 279.0